A distorted molecule: calculated positions (bohr) and forces (hartree/bohr, ±0.00018); atoms in the order of the SMILES, hydrogens last

## CC#C[SiH2]OC

Energy above the relaxed shape: 0.0085 hartree

atom x y z Fx Fy Fz
C1 -3.584 2.376 -4.009 -0.0287 0.0081 0.1059
C2 -2.124 0.630 -2.351 -0.0043 0.0074 -0.0180
C3 -0.872 -0.847 -1.117 -0.0003 0.0000 0.0012
Si4 1.002 -3.072 0.712 -0.0003 0.0000 0.0003
O5 3.481 -1.702 1.928 0.0002 0.0003 0.0003
C6 3.247 0.402 3.571 0.0002 -0.0001 -0.0002
H7 -3.317 4.320 -3.217 -0.0001 -0.0138 -0.0129
H8 -5.630 1.959 -3.670 0.0158 0.0025 -0.0098
H9 -3.109 2.264 -5.836 0.0178 -0.0045 -0.0669
H10 1.955 -5.101 -0.920 -0.0001 0.0002 0.0000
H11 -0.629 -4.100 2.727 -0.0001 -0.0001 0.0002
H12 2.333 1.984 2.617 -0.0001 0.0001 -0.0001
H13 5.134 0.967 4.149 0.0001 0.0000 0.0000
H14 2.155 -0.087 5.251 -0.0001 -0.0001 0.0001